Bonds broken and formed (calculated, gas phase, 298.15 K, bond dissociation enthalpies in kJ/mol, ±2 kJ/mol)

CCCOC(=O)C(N)SC + OO (hydrogen peroxide) → CSC(N)C(=O)OCCO + CO (methanol): ΔH -186.8 kJ/mol
  broken: C-C in CCCOC(=O)C(N)SC 381.6, O-O in OO (hydrogen peroxide) 209.5
  formed: C-O in CSC(N)C(=O)OCCO 393.8, C-O in CO (methanol) 384.1

CCOC(=O)C(N)Br + C (methane) → CCCOC(=O)C(N)Br + [H][H] (hydrogen): ΔH 51.6 kJ/mol
  broken: C-H in CCOC(=O)C(N)Br 431.2, C-H in C (methane) 438.0
  formed: C-C in CCCOC(=O)C(N)Br 382.2, H-H in [H][H] (hydrogen) 435.4

CCOC(=O)C(N)C(C)=O + C (methane) → CCOC(=O)C(C)N + CC=O (acetaldehyde): ΔH 31.3 kJ/mol
  broken: C-C in CCOC(=O)C(N)C(C)=O 264.4, C-H in C (methane) 438.0
  formed: C-C in CCOC(=O)C(C)N 298.2, C-H in CC=O (acetaldehyde) 372.9

CCOC(=O)C(N)N + N (ammonia) → NCOC(=O)C(N)N + C (methane): ΔH 2.9 kJ/mol
  broken: C-C in CCOC(=O)C(N)N 378.1, N-H in N (ammonia) 448.6
  formed: C-N in NCOC(=O)C(N)N 385.8, C-H in C (methane) 438.0

CCOC(=O)C(N)O + CCl (chloromethane) → CC (ethane) + NC(O)C(=O)OCCl: ΔH 10.1 kJ/mol
  broken: C-C in CCOC(=O)C(N)O 380.9, C-Cl in CCl (chloromethane) 349.7
  formed: C-C in CC (ethane) 376.5, C-Cl in NC(O)C(=O)OCCl 344.0